## Conformers, computed (isolated molecules, atoms numbered as in the SMILES, hydrogens last, ±0.004 eV)

### C/C(=C\N(C)C)Cc1ccccc1

conformer: shape | ΔE (eV)
1: C2-C3-N4-C5 -74°; C1-C2-C7-C8 -62°; C2-C7-C8-C9 -61° | 0.000
2: C2-C3-N4-C5 -75°; C1-C2-C7-C8 -178°; C2-C7-C8-C9 -90° | 0.020
3: C2-C3-N4-C5 2°; C1-C2-C7-C8 64°; C2-C7-C8-C9 60° | 0.074

### C/C(=C/N(C)C)[S@](C)=O

1: C2-C3-N4-C5 -5°; C1-C2-S7-C8 67° | 0.000
2: C2-C3-N4-C5 153°; C1-C2-S7-C8 102° | 0.045
3: C2-C3-N4-C5 -175°; C1-C2-S7-C8 -130° | 0.141
4: C2-C3-N4-C5 -10°; C1-C2-S7-C8 -86° | 0.156